Reaction energies (computed, gas phase, 298.15 K, ±0.6 kcal/mol)

reaction,ΔH (kcal/mol)
CC(CCF)C(=O)OO + C (methane) → CCC(C)C(=O)OO + CF (fluoromethane),5.5
CC(CCF)C(=O)OO + CSC (dimethyl sulfide) → CC(CCF)C(=O)O + CS(C)=O (dimethyl sulfoxide),-47.7
CN1CCC(N(C)C)C1 + ClCl (chlorine) → CN(C)C1CCN(CCl)C1 + Cl (hydrogen chloride),-34.3
CN1CCC(N(C)C)C1 + ClCl (chlorine) → CN(C)C1CC(Cl)N(C)C1 + Cl (hydrogen chloride),-36.9
CCC(Cl)C(C)=O + C#N (hydrogen cyanide) → CCC(Cl)C(C)(O)C#N,-12.7
CCC(Cl)C(C)=O + CN (methylamine) → CCC(Cl)C(C)=NC + O (water),-2.4
C=NCCCl + ClCl (chlorine) → C=NCC(Cl)Cl + Cl (hydrogen chloride),-26.9
C=NCCCl → C=CN=C + Cl (hydrogen chloride),11.6
C=CN(C)CCl + O (water) → CN(CCl)CCO,-5.2
CCOC(=O)C[N+](=O)[O-] + 3 [H][H] (hydrogen) → CCOC(=O)CN + 2 O (water),-109.1
CCOC(=O)C[N+](=O)[O-] + ClCl (chlorine) → CCOC(=O)C(Cl)[N+](=O)[O-] + Cl (hydrogen chloride),-20.9
O=CCC[SiH3] + CN (methylamine) → CN=CCC[SiH3] + O (water),-4.2
O=CCC[SiH3] + ClCl (chlorine) → O=CC(Cl)C[SiH3] + Cl (hydrogen chloride),-27.8
NN1CCOC(Br)C1 + N (ammonia) → NC1CN(N)CCO1 + Br (hydrogen bromide),-1.0
NN1CCOC(Br)C1 → NN1C=COCC1 + Br (hydrogen bromide),15.3
CC(=O)CC(=O)O + CO (methanol) → COC(C)(O)CC(=O)O,-12.6
CC(=O)CC(=O)O + ClCl (chlorine) → CC(=O)C(Cl)C(=O)O + Cl (hydrogen chloride),-22.9
N#CCCO[SiH3] + O (water) → NC(=O)CCO[SiH3],-18.5
N#CCCO[SiH3] + ClCl (chlorine) → N#CC(Cl)CO[SiH3] + Cl (hydrogen chloride),-23.2
CC(C)(CCN)C1CC1 + [H][H] (hydrogen) → CCCC(C)(C)CCN,-36.2
CC(C)(CCN)C1CC1 + [H][H] (hydrogen) → CC(C)C(C)(C)CCN,-35.5
CC(=CCN)CO + Br (hydrogen bromide) → CC(CO)C(Br)CN,-16.9
CC(=CCN)CO + ClCl (chlorine) → CC(=CC(N)Cl)CO + Cl (hydrogen chloride),-33.9